Vibrations, calculated (gas phase, harmonic)

CP(C)CC(=O)OC(=O)Cc1ccco1, C10H13O4P

Harmonic vibrations (cm^-1): 19, 24, 46, 58, 68, 78, 98, 142, 181, 206, 213, 239, 254, 294, 320, 330, 368, 436, 510, 558, 610, 626, 658, 680, 706, 729, 752, 766, 788, 796, 809, 836, 846, 883, 900, 911, 932, 940, 959, 973, 985, 1031, 1103, 1116, 1144, 1179, 1208, 1217, 1245, 1277, 1296, 1326, 1336, 1341, 1426, 1449, 1454, 1462, 1468, 1477, 1480, 1549, 1648, 1788, 1854, 3033, 3035, 3079, 3086, 3123, 3124, 3128, 3131, 3143, 3145, 3260, 3270, 3295
Zero-point energy: 5.905 eV
Entropy at 298.15 K (vibrations below 60 cm^-1 counted as 60): 540.8 J/(mol K)
Rotational constants (GHz): 0.908, 0.338, 0.294

C=C[C@H](COC)C[C@H](C)C=C, C10H18O

Harmonic vibrations (cm^-1): 38, 58, 71, 82, 97, 119, 168, 201, 231, 236, 272, 298, 324, 342, 357, 380, 445, 507, 630, 692, 720, 821, 847, 912, 931, 934, 936, 971, 987, 999, 1025, 1028, 1047, 1078, 1128, 1147, 1168, 1171, 1193, 1207, 1229, 1253, 1276, 1288, 1316, 1318, 1340, 1342, 1372, 1390, 1408, 1416, 1462, 1465, 1480, 1485, 1499, 1503, 1507, 1513, 1532, 1690, 1692, 2981, 2992, 3017, 3024, 3029, 3038, 3042, 3046, 3082, 3104, 3117, 3121, 3137, 3138, 3140, 3154, 3231, 3231
Zero-point energy: 7.079 eV
Entropy at 298.15 K (vibrations below 60 cm^-1 counted as 60): 485.6 J/(mol K)
Rotational constants (GHz): 1.108, 0.730, 0.582

O=C(Nc1cccnc1)[C@H]1CC[C@H]2C[C@@H]3CCC[C@H]3[C@@H]21, C17H22N2O

Harmonic vibrations (cm^-1): 7, 29, 40, 47, 94, 99, 127, 146, 152, 206, 241, 250, 303, 315, 350, 371, 413, 415, 453, 470, 517, 537, 565, 580, 592, 636, 645, 657, 721, 728, 755, 766, 818, 821, 838, 861, 866, 895, 914, 918, 943, 962, 962, 971, 981, 1001, 1006, 1010, 1031, 1038, 1052, 1060, 1071, 1100, 1105, 1122, 1131, 1137, 1148, 1163, 1177, 1192, 1208, 1215, 1225, 1240, 1257, 1259, 1262, 1270, 1277, 1290, 1304, 1307, 1317, 1318, 1326, 1330, 1348, 1353, 1358, 1366, 1385, 1399, 1402, 1436, 1442, 1490, 1497, 1501, 1503, 1516, 1519, 1519, 1562, 1631, 1638, 1756, 2971, 2978, 2990, 2999, 3029, 3040, 3044, 3047, 3051, 3067, 3072, 3082, 3097, 3098, 3103, 3118, 3130, 3133, 3182, 3205, 3255, 3616
Zero-point energy: 9.972 eV
Entropy at 298.15 K (vibrations below 60 cm^-1 counted as 60): 554.3 J/(mol K)
Rotational constants (GHz): 0.553, 0.215, 0.162

N[C@H](NC=O)[C@@H]1C[C@](N)(O)NCN1, C6H15N5O2

Harmonic vibrations (cm^-1): 45, 68, 99, 140, 171, 189, 234, 285, 297, 313, 338, 340, 379, 391, 417, 443, 493, 508, 520, 528, 549, 575, 672, 772, 796, 818, 831, 854, 864, 904, 977, 1003, 1028, 1032, 1046, 1057, 1096, 1108, 1119, 1147, 1164, 1189, 1198, 1203, 1259, 1290, 1310, 1346, 1370, 1371, 1388, 1394, 1422, 1432, 1439, 1483, 1486, 1495, 1519, 1529, 1642, 1662, 1754, 2999, 3008, 3048, 3077, 3093, 3113, 3132, 3488, 3506, 3506, 3509, 3600, 3604, 3621, 3794
Zero-point energy: 6.626 eV
Entropy at 298.15 K (vibrations below 60 cm^-1 counted as 60): 465.8 J/(mol K)
Rotational constants (GHz): 1.421, 0.496, 0.430